## Bond dissociation enthalpies (computed, isolated molecules, 298.15 K, from a machine-learned potential, ±0.4 kcal/mol)

### C=CN(C)CC=O

bond: radicals formed; bond dissociation enthalpy (kcal/mol)
- C-N: [CH]=C + C[N]CC=O; 95.5
- C-N: C=C[N]CC=O + [CH3]; 69.1
- C-N: C=C[N]C + [CH2]C=O; 61.7
- C-C: [CH2]N(C)C=C + [CH]=O; 72.6
- C-H: [CH]=CN(C)CC=O + [H]; 112.8
- C-H: C=[C]N(C)CC=O + [H]; 107.7
- C-H: [CH2]N(C=C)CC=O + [H]; 91.1
- C-H: C=CN(C)[CH]C=O + [H]; 78.6
- C-H: C=CN(C)C[C]=O + [H]; 87.7

### C=COCC(C)C

- C-O: [CH]=C + CC(C)C[O]; 101.0
- C-O: C=C[O] + [CH2]C(C)C; 66.8
- C-C: [CH2]OC=C + C[CH]C; 87.7
- C-C: C=COC[CH]C + [CH3]; 89.8
- C-H: [CH]=COCC(C)C + [H]; 112.9
- C-H: C=[C]OCC(C)C + [H]; 109.6
- C-H: C=CO[CH]C(C)C + [H]; 97.6
- C-H: C=COC[C](C)C + [H]; 97.8
- C-H: [CH2]C(C)COC=C + [H]; 102.3

### OCCC1CCCO1

- C-O: [OH] + [CH2]CC1CCCO1; 96.5
- C-C: [CH2]O + [CH2]C1CCCO1; 90.1
- C-C: [CH2]CO + [CH]1CCCO1; 88.0
- O-H: [O]CCC1CCCO1 + [H]; 106.6
- C-H: O[CH]CC1CCCO1 + [H]; 93.5
- C-H: OC[CH]C1CCCO1 + [H]; 100.8
- C-H: OCC[C]1CCCO1 + [H]; 93.4
- C-H: OCCC1[CH]CCO1 + [H]; 98.4
- C-H: OCCC1C[CH]CO1 + [H]; 98.0
- C-H: OCCC1CC[CH]O1 + [H]; 94.0

### C#CC(C=C)N=C=O

- C-C: [C]#C + C=C[CH]N=C=O; 101.5
- C-C: C#C[CH]N=C=O + [CH]=C; 83.0
- C-N: C#C[CH]C=C + [N]=C=O; 66.6
- C-H: [C]#CC(C=C)N=C=O + [H]; 133.8
- C-H: C#C[C](C=C)N=C=O + [H]; 71.5
- C-H: C#CC([C]=C)N=C=O + [H]; 110.8
- C-H: [CH]=CC(C#C)N=C=O + [H]; 112.2